Reaction enthalpies from bond strengths, computed (isolated molecules, 298.15 K, bond dissociation enthalpies in kJ/mol, machine-learned potential, ±2 kJ/mol):

CCCC(Br)OC(C)=O + Br -> CCCC(Br)Br + CC(=O)O; broken C-O in CCCC(Br)OC(C)=O 367.9, Br-H in Br 364.7; formed C-Br in CCCC(Br)Br 276.4, O-H in CC(=O)O 457.3; ΔH 732.6 - 733.7 = -1.1 kJ/mol